Heats of reaction, computed (gas phase, 298.15 K, from a machine-learned potential, ±3 kJ/mol)

reaction: type, reaction enthalpy (kJ/mol)
O=Cc1ncccc1F + O[N+](=O)[O-] (nitric acid) -> O=Cc1ncc([N+](=O)[O-])cc1F + O (water): nitration of the aromatic ring with nitric acid, -106
O=Cc1ncccc1F + C#N (hydrogen cyanide) -> N#CC(O)c1ncccc1F: addition of hydrogen cyanide to the carbonyl group, -62
O=Cc1ncccc1F + ClCl (chlorine) -> O=Cc1nc(Cl)ccc1F + Cl (hydrogen chloride): chlorination of the aromatic ring, -122
O=Cc1ncccc1F + OO (hydrogen peroxide) -> O=C(O)c1ncccc1F + O (water): oxidation of the C(=O)-H group with hydrogen peroxide, -364
O=Cc1ncccc1F + [H][H] (hydrogen) -> OCc1ncccc1F: hydrogenation of the C=O bond, -89
O=Cc1ncccc1F + NO (hydroxylamine) -> ON=Cc1ncccc1F + O (water): oxime formation, -61
O=Cc1ncccc1F + C (methane) -> C=O (formaldehyde) + Cc1ncccc1F: exchange of groups with methane, 26
O=Cc1ncccc1F + ClCl (chlorine) -> O=Cc1ncc(Cl)cc1F + Cl (hydrogen chloride): chlorination of the aromatic ring, -115
O=Cc1ncccc1O + C#N (hydrogen cyanide) -> N#CC(O)c1ncccc1O: addition of hydrogen cyanide to the carbonyl group, -24
O=Cc1ncccc1O + CN (methylamine) -> CN=Cc1ncccc1O + O (water): imine formation with methylamine, -34
O=Cc1ncccc1O + ClCl (chlorine) -> O=Cc1nccc(Cl)c1O + Cl (hydrogen chloride): chlorination of the aromatic ring, -113
O=Cc1ncccc1O + C (methane) -> C=O (formaldehyde) + Cc1ncccc1O: exchange of groups with methane, 71
O=Cc1ncccc1O + NO (hydroxylamine) -> ON=Cc1ncccc1O + O (water): oxime formation, -52
O=Cc1ncccc1O + CO (methanol) -> COC(O)c1ncccc1O: addition of methanol to the carbonyl group, -35
O=Cc1ncccc1O + O[N+](=O)[O-] (nitric acid) -> O=Cc1ncc([N+](=O)[O-])cc1O + O (water): nitration of the aromatic ring with nitric acid, -109
O=Cc1ncccc1O + OO (hydrogen peroxide) -> O=C(O)c1ncccc1O + O (water): oxidation of the C(=O)-H group with hydrogen peroxide, -371
O=Cc1ncccc1S + ClCl (chlorine) -> O=Cc1nccc(Cl)c1S + Cl (hydrogen chloride): chlorination of the aromatic ring, -119
O=Cc1ncccc1S + O (water) -> OC(O)c1ncccc1S: hydration of the carbonyl group, -27
O=Cc1ncccc1S + CO (methanol) -> COC(O)c1ncccc1S: addition of methanol to the carbonyl group, -48
O=Cc1ncccc1S + CN (methylamine) -> CN=Cc1ncccc1S + O (water): imine formation with methylamine, -28
O=Cc1ncccc1S + ClCl (chlorine) -> O=Cc1nc(Cl)ccc1S + Cl (hydrogen chloride): chlorination of the aromatic ring, -125
O=Cc1ncccc1S + C (methane) -> C=O (formaldehyde) + Cc1ncccc1S: exchange of groups with methane, 48
O=Cc1ncccc1S + O[N+](=O)[O-] (nitric acid) -> O=Cc1nccc([N+](=O)[O-])c1S + O (water): nitration of the aromatic ring with nitric acid, -88
O=Cc1ncccc1S + NO (hydroxylamine) -> ON=Cc1ncccc1S + O (water): oxime formation, -51